## Computed conformers (gas phase, atoms numbered as in the SMILES, hydrogens last, from a machine-learned potential, ±0.1 kcal/mol)

### CN[C@]1(S)CSCN[C@H]1C(C)C

conformer	shape	energy above the lowest (kcal/mol)
1	C1-N2-C3-S4 74°; N2-C3-S4-H17 -156°; N8-C9-C10-C11 34°; N2 on C3 equatorial; S4 on C3 axial; C10 on C9 equatorial	0.00
2	C1-N2-C3-S4 73°; N2-C3-S4-H17 -151°; N8-C9-C10-C11 -67°; N2 on C3 equatorial; S4 on C3 axial; C10 on C9 equatorial	1.57
3	C1-N2-C3-S4 -164°; N2-C3-S4-H17 -71°; N8-C9-C10-C11 43°; N2 on C3 equatorial; S4 on C3 axial; C10 on C9 equatorial	1.87
4	C1-N2-C3-S4 168°; N2-C3-S4-H17 54°; N8-C9-C10-C11 -58°	4.81
5	C1-N2-C3-S4 61°; N2-C3-S4-H17 -72°; N8-C9-C10-C11 -52°; N2 on C3 axial; S4 on C3 equatorial; C10 on C9 axial	5.07

### O=C(CC1CC1)/N=C/Cc1ccccc1

conformer	shape	energy above the lowest (kcal/mol)
1	O1-C2-C3-C4 -136°; C2-C3-C4-C5 73°; O1-C2-N7-C8 59°; N7-C8-C9-C10 -113°; C8-C9-C10-C11 65°	0.00
2	O1-C2-C3-C4 -140°; C2-C3-C4-C5 75°; O1-C2-N7-C8 56°; N7-C8-C9-C10 -114°; C8-C9-C10-C11 -115°	0.04
3	O1-C2-C3-C4 -96°; C2-C3-C4-C5 -85°; O1-C2-N7-C8 72°; N7-C8-C9-C10 -109°; C8-C9-C10-C11 -84°	0.16
4	O1-C2-C3-C4 -18°; C2-C3-C4-C5 -157°; O1-C2-N7-C8 50°; N7-C8-C9-C10 -114°; C8-C9-C10-C11 -108°	0.53
5	O1-C2-C3-C4 -15°; C2-C3-C4-C5 -160°; O1-C2-N7-C8 44°; N7-C8-C9-C10 113°; C8-C9-C10-C11 113°	0.78

### O=C(CC1CC1)/N=C\Cc1ccccc1

conformer	shape	energy above the lowest (kcal/mol)
1	O1-C2-C3-C4 1°; C2-C3-C4-C5 -155°; O1-C2-N7-C8 -71°; N7-C8-C9-C10 -52°; C8-C9-C10-C11 -67°	0.00
2	O1-C2-C3-C4 -134°; C2-C3-C4-C5 -83°; O1-C2-N7-C8 62°; N7-C8-C9-C10 60°; C8-C9-C10-C11 69°	0.07
3	O1-C2-C3-C4 126°; C2-C3-C4-C5 -150°; O1-C2-N7-C8 -65°; N7-C8-C9-C10 -146°; C8-C9-C10-C11 106°	0.46
4	O1-C2-C3-C4 -19°; C2-C3-C4-C5 -157°; O1-C2-N7-C8 74°; N7-C8-C9-C10 124°; C8-C9-C10-C11 -80°	0.58
5	O1-C2-C3-C4 8°; C2-C3-C4-C5 98°; O1-C2-N7-C8 -66°; N7-C8-C9-C10 -83°; C8-C9-C10-C11 -75°	0.58

### C1CC[C@H](CS[C@H]2CNCC[C@@H]3CCCO[C@H]32)CSC1

conformer	shape	energy above the lowest (kcal/mol)
1	C3-C4-C5-S6 62°; C4-C5-S6-C7 106°; C5-S6-C7-C8 161°; C11 on C12 equatorial; C7 on C17 equatorial	0.00
2	C3-C4-C5-S6 63°; C4-C5-S6-C7 -97°; C5-S6-C7-C8 154°	1.65
3	C3-C4-C5-S6 172°; C4-C5-S6-C7 -64°; C5-S6-C7-C8 92°; C11 on C12 equatorial; C7 on C17 equatorial	2.40
4	C3-C4-C5-S6 164°; C4-C5-S6-C7 173°; C5-S6-C7-C8 -54°; C11 on C12 equatorial; C7 on C17 equatorial	3.21
5	C3-C4-C5-S6 60°; C4-C5-S6-C7 61°; C5-S6-C7-C8 51°	3.39

### C1CC[C@H](CS[C@H]2CNCC[C@@H]3CCCO[C@@H]32)CSC1

conformer	shape	energy above the lowest (kcal/mol)
1	C3-C4-C5-S6 164°; C4-C5-S6-C7 158°; C5-S6-C7-C8 65°; C11 on C12 equatorial; C7 on C17 axial	0.00
2	C3-C4-C5-S6 171°; C4-C5-S6-C7 -107°; C5-S6-C7-C8 64°; C11 on C12 equatorial; C7 on C17 axial	0.77
3	C3-C4-C5-S6 63°; C4-C5-S6-C7 -170°; C5-S6-C7-C8 -69°; C11 on C12 equatorial; C7 on C17 axial	1.18
4	C3-C4-C5-S6 51°; C4-C5-S6-C7 56°; C5-S6-C7-C8 76°; C11 on C12 axial; C7 on C17 equatorial	2.92
5	C3-C4-C5-S6 59°; C4-C5-S6-C7 77°; C5-S6-C7-C8 158°; C11 on C12 axial; C7 on C17 equatorial	3.11

### C1CC[C@H](CS[C@@H]2CNCC[C@H]3CCCO[C@H]32)CSC1

conformer	shape	energy above the lowest (kcal/mol)
1	C3-C4-C5-S6 165°; C4-C5-S6-C7 167°; C5-S6-C7-C8 -79°; C11 on C12 axial; C7 on C17 equatorial	0.00
2	C3-C4-C5-S6 163°; C4-C5-S6-C7 169°; C5-S6-C7-C8 -177°; C11 on C12 axial; C7 on C17 equatorial	0.34
3	C3-C4-C5-S6 59°; C4-C5-S6-C7 73°; C5-S6-C7-C8 -134°; C11 on C12 axial; C7 on C17 equatorial	0.96
4	C3-C4-C5-S6 169°; C4-C5-S6-C7 -96°; C5-S6-C7-C8 61°; C11 on C12 axial; C7 on C17 equatorial	1.36
5	C3-C4-C5-S6 62°; C4-C5-S6-C7 58°; C5-S6-C7-C8 -175°; C11 on C12 axial; C7 on C17 equatorial	1.87